Computed conformers of CO[C@]1(CCO)OCN[C@H](CO)[C@@]1(O)C(=O)O (isolated molecules, atoms numbered as in the SMILES, hydrogens last, machine-learned potential, ±0.4 kJ/mol)

| conformer | shape | relative energy (kJ/mol) |
| --- | --- | --- |
| 1 | C1-O2-C3-C4 57°; O2-C3-C4-C5 -152°; C3-C4-C5-O6 75°; C4-C5-O6-H25 -63°; N9-C10-C11-O12 60°; O2 on C3 axial; C4 on C3 equatorial; C11 on C10 axial; O14 on C13 equatorial; C15 on C13 axial; hydrogen bond O6-H···O7 2.06 Å; hydrogen bond O14-H···O16 1.95 Å; hydrogen bond O17-H···N9 1.76 Å | 0.00 |
| 2 | C1-O2-C3-C4 57°; O2-C3-C4-C5 -152°; C3-C4-C5-O6 75°; C4-C5-O6-H25 -63°; N9-C10-C11-O12 165°; O2 on C3 axial; C4 on C3 equatorial; C11 on C10 axial; O14 on C13 equatorial; C15 on C13 axial; hydrogen bond O6-H···O7 2.06 Å; hydrogen bond O12-H···O14 2.01 Å; hydrogen bond O14-H···O16 1.93 Å; hydrogen bond O17-H···N9 1.78 Å | 2.59 |
| 3 | C1-O2-C3-C4 -50°; O2-C3-C4-C5 -145°; C3-C4-C5-O6 76°; C4-C5-O6-H25 -60°; N9-C10-C11-O12 59°; O2 on C3 axial; C4 on C3 equatorial; C11 on C10 axial; O14 on C13 equatorial; C15 on C13 axial; hydrogen bond O6-H···O7 2.05 Å; hydrogen bond O14-H···O16 1.93 Å; hydrogen bond O17-H···N9 1.76 Å | 8.23 |
| 4 | C1-O2-C3-C4 58°; O2-C3-C4-C5 -156°; C3-C4-C5-O6 178°; C4-C5-O6-H25 173°; N9-C10-C11-O12 60°; O2 on C3 axial; C4 on C3 equatorial; C11 on C10 axial; O14 on C13 equatorial; C15 on C13 axial; hydrogen bond O14-H···O16 1.95 Å; hydrogen bond O17-H···N9 1.76 Å | 8.30 |
| 5 | C1-O2-C3-C4 72°; O2-C3-C4-C5 179°; C3-C4-C5-O6 -175°; C4-C5-O6-H25 71°; N9-C10-C11-O12 -175°; O2 on C3 equatorial; C4 on C3 axial; C11 on C10 equatorial; O14 on C13 axial; C15 on C13 equatorial; hydrogen bond O14-H···O2 1.93 Å | 24.53 |